Geometry (computed, gas phase, Å, at the energy minimum)

**CC(=O)[C@@H]1CCCN[C@]1(C(=O)CO)[C@@H](O)Br, C10H16BrNO4**

Rotational constants (GHz): 0.535, 0.350, 0.296

32
CC(=O)[C@@H]1CCCN[C@]1(C(=O)CO)[C@@H](O)Br C10H16BrNO4
H 0.141 0.743 2.670
C 0.242 2.116 0.352
O -3.681 -1.838 -0.792
O -1.135 -2.452 -0.683
O 0.875 1.274 -2.169
H -2.963 -0.382 0.463
C 1.483 -1.605 0.533
C -0.293 0.605 -1.950
N 1.097 -0.894 -0.696
H 2.339 1.693 0.113
C 0.139 0.020 1.853
H 1.057 -1.577 -1.448
H 1.891 2.347 1.684
H -2.956 0.025 -1.253
H 2.290 0.077 1.589
H 1.718 -1.220 2.621
H -1.118 1.308 -1.938
H 2.474 -2.021 0.363
C -2.795 -0.789 -0.541
H 1.570 0.668 -1.853
Br -0.708 -0.589 -3.498
H 0.801 -2.435 0.736
C 1.693 2.412 0.612
H -0.600 -0.742 2.118
C -1.358 -1.263 -0.628
H 1.909 3.418 0.267
O -0.525 2.998 0.030
C -0.338 0.710 0.568
C -0.205 -0.241 -0.656
H -3.140 -2.636 -0.850
C 1.497 -0.658 1.714
H -1.400 0.930 0.671

**CC(=O)[C@@H]1CCCN[C@]1(C(=O)CO)[C@H](O)Br, C10H16BrNO4**

Rotational constants (GHz): 0.469, 0.367, 0.317

32
CC(=O)[C@@H]1CCCN[C@]1(C(=O)CO)[C@H](O)Br C10H16BrNO4
C -2.106 0.278 -1.355
O 0.098 -3.480 2.193
C 2.737 1.514 -0.251
N -1.676 -0.591 -0.258
C -0.662 1.242 1.141
H -1.452 -2.795 1.029
C -1.011 0.366 -2.400
H 1.095 0.812 -2.504
H -3.005 -0.165 -1.781
Br -2.307 1.202 2.274
O 0.317 -0.899 2.595
H 3.644 1.562 0.343
H -0.862 -0.623 -2.839
H 0.655 0.924 2.454
C 0.291 0.839 -1.767
C -0.142 -1.194 1.508
H 0.487 -2.902 2.862
C 0.666 -0.062 -0.591
H -2.376 1.286 -1.013
H -2.437 -0.673 0.407
H 0.105 -2.871 0.224
O 2.536 -0.645 0.724
O 0.427 1.656 1.857
H -1.315 1.043 -3.198
C -0.379 -2.647 1.178
H -0.905 2.014 0.420
H 2.095 2.362 -0.021
C -0.492 -0.133 0.458
H 2.994 1.564 -1.310
H 0.198 1.879 -1.448
H 0.751 -1.083 -0.971
C 2.030 0.220 0.041

**C[C@H](C[C@H](C)c1cncnn1)c1sccc1NN, C12H17N5S**

Rotational constants (GHz): 0.465, 0.400, 0.348

35
C[C@H](C[C@H](C)c1cncnn1)c1sccc1NN C12H17N5S
H -1.202 -3.880 -2.077
N -1.848 -2.103 -1.310
H 0.947 -2.560 1.170
N -2.380 1.645 -1.681
H 3.254 1.373 0.882
H 1.624 -1.001 -3.548
C 0.988 0.982 -0.699
C -0.594 -0.268 1.602
H 1.572 -0.395 1.672
H 2.500 2.491 2.021
C -1.015 -0.908 2.929
H -1.320 0.508 1.346
C 0.141 -2.429 0.458
H 2.656 2.929 0.312
N -1.679 -1.168 -0.370
C 1.096 1.478 0.713
C -0.005 1.219 -1.617
H -1.995 -1.376 2.842
H -1.039 2.592 -0.568
H -2.435 0.670 -1.398
N -0.021 -3.368 -0.453
H -1.060 -0.155 3.714
H 0.334 2.251 0.848
C -1.029 -3.142 -1.308
S 2.137 -0.152 -1.321
H -0.299 -1.672 3.236
H -2.579 1.712 -2.669
C 0.794 0.372 1.733
C 1.258 -0.342 -2.780
C 0.154 0.451 -2.813
H -0.528 0.496 -3.648
N -1.058 2.138 -1.467
H 0.871 0.807 2.733
C -0.697 -1.303 0.513
C 2.457 2.109 1.001

**O=C(C/C=C/N1CCC[C@@H]2COCC[C@@H]21)[C@@]12CCCN[C@@H]1CCC2, C20H32N2O2**

Rotational constants (GHz): 0.527, 0.121, 0.114

56
O=C(C/C=C/N1CCC[C@@H]2COCC[C@@H]21)[C@@]12CCCN[C@@H]1CCC2 C20H32N2O2
H -3.737 1.162 0.552
H -3.925 1.182 -3.446
H 0.552 2.029 0.289
C 2.559 -0.884 0.937
H 0.493 2.505 -2.065
H -0.766 -0.829 3.665
C 1.749 -3.092 -0.613
H -0.993 -1.888 2.263
H 4.667 -0.346 0.858
C -0.188 3.075 -1.430
H 1.263 -1.536 -2.044
H -5.552 2.498 -0.599
C -0.397 -1.068 2.668
C -1.144 0.105 0.593
H -1.553 1.385 -3.091
H 0.074 -2.342 0.474
H 2.428 0.021 1.534
C 4.238 -2.017 2.233
H 2.792 -3.304 3.259
O -4.495 2.787 -2.290
H -0.939 2.917 0.596
C -0.412 2.297 -0.144
C -3.519 1.809 -0.300
H 1.173 -3.733 -1.282
H -5.145 1.011 -1.473
C -4.764 1.990 -1.151
C -2.395 1.195 -1.139
H -3.215 2.779 0.095
C -2.193 1.982 -2.434
O 1.591 -1.302 3.928
H 0.078 1.002 2.064
H 1.099 -0.241 -0.298
H -2.150 3.964 -1.585
C 4.048 -1.238 0.940
C -0.478 0.124 1.759
H 0.708 -3.841 1.135
C 0.995 -2.883 0.696
H 2.980 -1.789 -1.833
H -1.313 3.820 -3.118
H 4.274 -1.878 0.085
H 0.301 4.020 -1.191
H 3.187 -3.793 1.612
H -1.730 -0.773 0.333
H 5.178 -2.566 2.269
C 1.052 -1.504 2.858
H -3.437 2.794 -4.004
N -1.133 1.062 -0.408
C 1.849 -2.092 1.695
C 3.015 -2.933 2.262
H -2.699 0.178 -1.409
C -3.540 2.160 -3.124
C 2.031 -1.742 -1.298
H 2.685 -3.616 -0.416
H 4.205 -1.341 3.088
C -1.497 3.313 -2.170
N 2.042 -0.595 -0.387

**O=C(C/C=C/N1CCC[C@@H]2COCC[C@@H]21)[C@]12CCCN[C@H]1CCC2, C20H32N2O2**

Rotational constants (GHz): 0.461, 0.143, 0.132

56
O=C(C/C=C/N1CCC[C@@H]2COCC[C@@H]21)[C@]12CCCN[C@H]1CCC2 C20H32N2O2
N -1.200 -1.552 -0.524
C -1.058 1.320 1.320
H -3.851 -2.539 -0.118
C 1.853 1.968 -0.746
C -1.321 0.564 2.608
C -0.571 -0.758 2.579
H 2.572 3.918 -1.232
C -1.267 -1.980 1.996
O 0.568 -0.808 3.001
H 2.565 1.953 0.086
H -0.743 -3.540 -0.939
H -1.316 3.120 -0.563
C -3.595 -2.841 2.047
C -0.214 -2.620 -0.679
C -2.019 -1.675 0.671
H -2.045 -3.271 3.557
H 1.033 0.484 -2.103
C -3.076 -2.775 0.610
C -0.479 2.711 -1.127
H 0.412 -2.368 -1.536
H 1.023 1.344 1.562
H 3.133 -0.718 -2.514
C 0.003 3.739 -2.137
H -0.814 -4.043 1.620
N 0.568 2.379 -0.175
H 3.974 3.155 -3.185
H -2.552 -0.728 0.782
H 4.436 2.443 -1.626
H 1.614 -0.169 -0.570
H -3.987 -3.822 2.306
H -2.691 -1.648 3.641
C 1.285 3.287 -2.818
H -2.392 0.406 2.721
H -0.787 3.911 -2.869
C -2.400 -2.439 2.949
H 1.303 -3.700 0.407
H -0.965 1.117 3.477
C 3.159 0.243 -2.004
H -4.409 -2.128 2.174
H 0.181 4.683 -1.617
C 2.351 2.990 -1.769
H 0.335 -3.236 2.677
H -1.912 1.575 0.709
H 1.650 4.058 -3.498
O 3.499 1.208 -2.982
H -0.717 -0.662 -0.479
C 0.188 1.651 0.940
C 0.632 -2.854 0.567
H 1.256 -1.979 0.764
C -0.261 -3.113 1.774
C 3.647 2.485 -2.390
H 1.100 2.396 -3.421
H -0.847 1.812 -1.644
H -2.624 -3.721 0.314
H 3.947 0.205 -1.239
C 1.823 0.562 -1.354

**C=C(F)/C=C\c1ccc(N)cc1, C10H10FN**

Rotational constants (GHz): 2.439, 0.486, 0.426

22
C=C(F)/C=C\c1ccc(N)cc1 C10H10FN
F -2.352 0.598 -0.376
H 2.404 -2.146 1.778
C 0.275 -0.276 -0.836
H -4.104 2.297 -1.081
H -0.296 0.247 -1.588
C 0.734 -1.554 -1.106
C 1.490 -2.255 -0.163
C -0.995 2.388 0.402
H 1.448 -4.037 -1.130
H 2.198 -4.084 0.353
H -1.045 3.428 0.700
C 1.348 -0.343 1.300
H -3.129 3.783 -0.522
C -2.215 1.929 -0.236
N 1.991 -3.523 -0.457
H 0.514 -2.014 -2.060
C -3.214 2.716 -0.640
C 1.800 -1.628 1.045
H 0.857 2.278 1.286
C 0.131 1.716 0.707
H 1.604 0.129 2.240
C 0.555 0.351 0.382